# Bond strengths of CP(C)PCC(F)(F)F, computed (isolated molecules, 298.15 K, from a machine-learned potential, ±0.5 kcal/mol)

bond: radicals formed | bond dissociation enthalpy (kcal/mol)
P-P: C[P]C + FC(F)(F)C[PH] | 60.0
C-P: CP(C)[PH] + [CH2]C(F)(F)F | 70.2
C-P: methyl radical, [CH3] + C[P]PCC(F)(F)F | 71.9
P-H: CP(C)[P]CC(F)(F)F + hydrogen atom, [H] | 79.1
C-C: [CH2]PP(C)C + F[C](F)F | 94.3
C-H: CP(C)P[CH]C(F)(F)F + hydrogen atom, [H] | 95.9
C-H: [CH2]P(C)PCC(F)(F)F + hydrogen atom, [H] | 96.4
C-F: CP(C)PC[C](F)F + fluorine atom, [F] | 125.8